Isomers of C10H10F3NO, computed (isolated molecules, 298.15 K, ±0.011 eV)

isomer	relative enthalpy (eV)
C/C(Cc1ccc(C(F)(F)F)cc1)=N\O	0.000
C/C(Cc1ccc(C(F)(F)F)cc1)=N/O	0.013